## Calculated reaction enthalpies from bond strengths (isolated molecules, 298.15 K, bond dissociation enthalpies in kcal/mol, ±0.5 kcal/mol)

C#CCC(=S)OCO + methane (C) -> CCC(=S)OCO + acetylene (C#C): ΔH 3.7 kcal/mol
  broken: C-C in C#CCC(=S)OCO 111.6, C-H in methane (C) 104.7
  formed: C-C in CCC(=S)OCO 79.4, C-H in acetylene (C#C) 133.2

CCCC(=O)CC(C)C + hydrogen sulfide (S) -> methanethiol (CS) + CCC(=O)CC(C)C: ΔH 4.4 kcal/mol
  broken: C-C in CCCC(=O)CC(C)C 90.1, S-H in hydrogen sulfide (S) 90.9
  formed: C-S in methanethiol (CS) 74.4, C-H in CCC(=O)CC(C)C 102.2